## Calculated isomers of C5H6ClF3O2 (isolated molecules, 298.15 K, machine-learned potential, ±2 kJ/mol)

isomer: relative enthalpy (kJ/mol)
O=C(O)C[C@@H](Cl)CC(F)(F)F: 0.0
O=C(O)[C@@H](CCl)CC(F)(F)F: 0.9
O=C(O)CC[C@@H](Cl)C(F)(F)F: 3.2
O=C(O)[C@@H](CCCl)C(F)(F)F: 11.4
O=CC[C@@H](CCl)OC(F)(F)F: 104.9
O=C[C@@H](CCCl)OC(F)(F)F: 110.6
FC(F)(F)O[C@@H](Cl)C[C@@H]1CO1: 199.2
FC(F)(F)OC[C@@H](Cl)[C@@H]1CO1: 204.4